Electron affinities of radicals, calculated (gas phase, 298.15 K, from a machine-learned potential, ±2 kJ/mol)

{"radical": "CC(C[S])CC(C)(C)C", "anion": "CC(C[S-])CC(C)(C)C", "electron_affinity_kj_per_mol": 204.3}